Conformers (computed, isolated molecules, atoms numbered as in the SMILES, hydrogens last, ±0.1 kcal/mol):

**C#C[C@@H]1OCC[C@@H]1CN1[C@H](OC)SC[C@@H]2CCCC[C@@]21N(C)C**

conformer	shape	ΔE (kcal/mol)
1	C6-C7-C8-N9 64°; C7-C8-N9-C10 -129°; N9-C10-O11-C12 89°; C19-C20-N21-C22 -54°; C8 on N9 axial; O11 on C10 equatorial; C16 on C15 axial; C19 on C20 equatorial; N21 on C20 axial; C14 on C15 equatorial; N21 on C20 equatorial; N9 on C20 axial	0.00
2	C6-C7-C8-N9 156°; C7-C8-N9-C10 62°; N9-C10-O11-C12 81°; C19-C20-N21-C22 -55°; C8 on N9 axial; O11 on C10 equatorial; C16 on C15 axial; C19 on C20 equatorial; N21 on C20 axial; C14 on C15 equatorial; N21 on C20 equatorial; N9 on C20 axial	1.36
3	C6-C7-C8-N9 41°; C7-C8-N9-C10 74°; N9-C10-O11-C12 164°; C19-C20-N21-C22 64°; C8 on N9 equatorial; O11 on C10 equatorial; C16 on C15 axial; C19 on C20 equatorial; N21 on C20 axial; C14 on C15 equatorial; N21 on C20 equatorial; N9 on C20 axial	1.46
4	C6-C7-C8-N9 155°; C7-C8-N9-C10 101°; N9-C10-O11-C12 163°; C19-C20-N21-C22 82°	4.63
5	C6-C7-C8-N9 44°; C7-C8-N9-C10 80°; N9-C10-O11-C12 163°; C19-C20-N21-C22 -49°	5.87

**C#C[C@@H]1OCC[C@@H]1CN1[C@H](OC)SC[C@@H]2CCCC[C@]21N(C)C**

conformer	shape	ΔE (kcal/mol)
1	C6-C7-C8-N9 57°; C7-C8-N9-C10 -104°; N9-C10-O11-C12 162°; C19-C20-N21-C22 -155°; C8 on N9 equatorial; O11 on C10 axial; C16 on C15 equatorial; C19 on C20 equatorial; N21 on C20 axial; C14 on C15 equatorial; N21 on C20 axial; N9 on C20 equatorial	0.00
2	C6-C7-C8-N9 -32°; C7-C8-N9-C10 -86°; N9-C10-O11-C12 163°; C19-C20-N21-C22 -152°; C8 on N9 equatorial; O11 on C10 axial; C16 on C15 equatorial; C19 on C20 equatorial; N21 on C20 axial; C14 on C15 equatorial; N21 on C20 axial; N9 on C20 equatorial	0.94
3	C6-C7-C8-N9 -28°; C7-C8-N9-C10 -83°; N9-C10-O11-C12 163°; C19-C20-N21-C22 -152°; C8 on N9 equatorial; O11 on C10 axial; C16 on C15 equatorial; C19 on C20 equatorial; N21 on C20 axial; C14 on C15 equatorial; N21 on C20 axial; N9 on C20 equatorial	1.03
4	C6-C7-C8-N9 45°; C7-C8-N9-C10 61°; N9-C10-O11-C12 166°; C19-C20-N21-C22 -146°; C8 on N9 axial; O11 on C10 axial; C16 on C15 equatorial; C19 on C20 equatorial; N21 on C20 axial; C14 on C15 equatorial; N21 on C20 axial; N9 on C20 equatorial	1.83
5	C6-C7-C8-N9 -174°; C7-C8-N9-C10 -72°; N9-C10-O11-C12 163°; C19-C20-N21-C22 -153°; C8 on N9 equatorial; O11 on C10 axial; C16 on C15 equatorial; C19 on C20 equatorial; N21 on C20 axial; C14 on C15 equatorial; N21 on C20 axial; N9 on C20 equatorial	2.56

**COC(=O)C/C=C/c1cccc(C(N)=O)c1**

conformer	shape	ΔE (kcal/mol)
1	C1-O2-C3-O4 0°; O2-C3-C5-C6 171°; C3-C5-C6-C7 -131°; C6-C7-C8-C9 161°; C11-C12-C13-N14 160°	0.00
2	C1-O2-C3-O4 0°; O2-C3-C5-C6 -164°; C3-C5-C6-C7 130°; C6-C7-C8-C9 14°; C11-C12-C13-N14 -20°	0.09
3	C1-O2-C3-O4 -1°; O2-C3-C5-C6 170°; C3-C5-C6-C7 -127°; C6-C7-C8-C9 -168°; C11-C12-C13-N14 22°	0.38
4	C1-O2-C3-O4 1°; O2-C3-C5-C6 60°; C3-C5-C6-C7 117°; C6-C7-C8-C9 171°; C11-C12-C13-N14 -21°	0.43

**COC(=O)C/C=C\c1cccc(C(N)=O)c1**

conformer	shape	ΔE (kcal/mol)
1	C1-O2-C3-O4 2°; O2-C3-C5-C6 70°; C3-C5-C6-C7 104°; C6-C7-C8-C9 137°; C11-C12-C13-N14 -167°; hydrogen bond N14-H···O4 2.16 Å	0.00
2	C1-O2-C3-O4 6°; O2-C3-C5-C6 45°; C3-C5-C6-C7 35°; C6-C7-C8-C9 -142°; C11-C12-C13-N14 153°; hydrogen bond N14-H···O4 2.06 Å	1.29
3	C1-O2-C3-O4 2°; O2-C3-C5-C6 82°; C3-C5-C6-C7 105°; C6-C7-C8-C9 -40°; C11-C12-C13-N14 20°	3.62
4	C1-O2-C3-O4 5°; O2-C3-C5-C6 171°; C3-C5-C6-C7 -94°; C6-C7-C8-C9 -136°; C11-C12-C13-N14 -20°	3.74

**OC(O)/C=C/[C@@H]1CO1**

conformer	shape	ΔE (kcal/mol)
1	H9-O1-C2-O3 -70°; O1-C2-O3-H11 -54°; O1-C2-C4-C5 -124°; C4-C5-C6-C7 69°	0.00
2	H9-O1-C2-O3 57°; O1-C2-O3-H11 69°; O1-C2-C4-C5 2°; C4-C5-C6-C7 70°	0.07
3	H9-O1-C2-O3 -62°; O1-C2-O3-H11 -58°; O1-C2-C4-C5 16°; C4-C5-C6-C7 68°	0.41
4	H9-O1-C2-O3 59°; O1-C2-O3-H11 62°; O1-C2-C4-C5 -140°; C4-C5-C6-C7 70°	0.52
5	H9-O1-C2-O3 54°; O1-C2-O3-H11 66°; O1-C2-C4-C5 127°; C4-C5-C6-C7 68°	0.98

**OC(O)/C=C\[C@@H]1CO1**

conformer	shape	ΔE (kcal/mol)
1	H9-O1-C2-O3 -47°; O1-C2-O3-H11 -65°; O1-C2-C4-C5 50°; C4-C5-C6-C7 112°; hydrogen bond O3-H···O8 1.91 Å	0.00
2	H9-O1-C2-O3 68°; O1-C2-O3-H11 56°; O1-C2-C4-C5 133°; C4-C5-C6-C7 -142°	0.26
3	H9-O1-C2-O3 -54°; O1-C2-O3-H11 -70°; O1-C2-C4-C5 1°; C4-C5-C6-C7 -148°	0.46
4	H9-O1-C2-O3 67°; O1-C2-O3-H11 55°; O1-C2-C4-C5 -1°; C4-C5-C6-C7 128°; hydrogen bond O1-H···O8 1.96 Å	1.31